Proton affinities (calculated, gas phase, 298.15 K, ±2 kJ/mol):

**OB(O)NCc1nnsn1**

| ion formed | atom | proton affinity (kJ/mol) |
| --- | --- | --- |
| OB(O)NCc1nsn[nH+]1 | N | 882.4 |
| OB(O)[NH2+]Cc1nnsn1 | N | 876.8 |
| OB(O)NCc1nns[nH+]1 | N | 842.3 |
| OB(O)NCc1n[nH+]sn1 | N | 813.9 |

**OB(O)NNc1sccc1NCc1cccc(COC2CCC2)c1**

| ion formed | atom | proton affinity (kJ/mol) |
| --- | --- | --- |
| OB(O)N[NH2+]c1sccc1NCc1cccc(COC2CCC2)c1 | N | 941.3 |
| OB(O)[NH2+]Nc1sccc1NCc1cccc(COC2CCC2)c1 | N | 932.2 |
| OB(O)NNc1sccc1[NH2+]Cc1cccc(COC2CCC2)c1 | N | 932.0 |
| OB(O)NNc1sccc1NCc1cccc(C[OH+]C2CCC2)c1 | O | 879.1 |
| OB([OH2+])NNc1sccc1NCc1cccc(COC2CCC2)c1 | O | 835.7 |

**OB(O)Nc1nnno1**

| ion formed | atom | proton affinity (kJ/mol) |
| --- | --- | --- |
| OB(O)Nc1[nH+]nno1 | N | 861.0 |
| OB(O)Nc1n[nH+]no1 | N | 782.7 |
| OB(O)Nc1nn[nH+]o1 | N | 768.3 |